**Bonds broken and formed, computed (isolated molecules, 298.15 K, bond dissociation enthalpies in kJ/mol, ±2 kJ/mol)**

BrCNCBr + CCl (chloromethane) → CNCBr + ClCBr
Broken: N-C in BrCNCBr 363.3, C-Cl in CCl (chloromethane) 349.7
Formed: N-C in CNCBr 363.9, C-Cl in ClCBr 332.8
ΔH = 713.0 - 696.7 = 16.3 kJ/mol

CC(=O)CCCCCC(C)(C)C + Br (hydrogen bromide) → CC(C)(C)Br + CCCCCC(C)=O
Broken: C-C in CC(=O)CCCCCC(C)(C)C 358.9, Br-H in Br (hydrogen bromide) 364.7
Formed: C-Br in CC(C)(C)Br 297.3, C-H in CCCCCC(C)=O 424.3
ΔH = 723.6 - 721.6 = 2.0 kJ/mol